## Computed deprotonation enthalpies (isolated molecules, 298.15 K, ±0.6 kcal/mol)

### O=C(NC[N+](=O)[O-])C(Br)CF

ion formed: atom | deprotonation enthalpy (kcal/mol)
O=C([N-]C[N+](=O)[O-])C(Br)CF: N | 331.9
O=C(N[CH-][N+](=O)[O-])C(Br)CF: C | 338.4
O=C(NC[N+](=O)[O-])[C-](Br)CF: C | 341.7

### O=C(NCc1ccccc1)C(Br)CCO

O=C([N-]Cc1ccccc1)C(Br)CCO: N | 342.0
O=C(NCc1ccccc1)[C-](Br)CCO: C | 355.0